Calculated reaction thermochemistry (gas phase, 298.15 K, machine-learned potential, ±0.7 kcal/mol)

reaction: type, heat of reaction (kcal/mol), ΔG (kcal/mol)
O=C(O)C1CCCC(C2CC2)N1 + [H][H] = CC(C)C1CCCC(C(=O)O)N1: opening of the three-membered ring with hydrogen, -36.0, -27.7
O=C(O)C1CCCC(C2CC2)N1 + ClCl = O=C(O)C1CCCC(Cl)(C2CC2)N1 + Cl: chlorination of a saturated carbon, -37.0, -36.1
O=C(O)C1CCCC(C2CC2)N1 + [H][H] = CCCC1CCCC(C(=O)O)N1: opening of the three-membered ring with hydrogen, -34.2, -26.8
O=C(O)C1CCCC(C2CC2)N1 + CN = CNC(=O)C1CCCC(C2CC2)N1 + O: condensation of the acid with methylamine, -7.1, -6.6
O=C(O)C1CCCC(C2CC2)N1 + CO = COC(=O)C1CCCC(C2CC2)N1 + O: esterification with methanol, -4.8, -3.7
O=C(O)C1CCCC(C2CC2)N1 + ClCl = O=C(O)C1CCCC(C2CC2Cl)N1 + Cl: chlorination of a saturated carbon, -27.6, -26.9
O=C(O)C1CCCC(C2CC2)N1 + C = CC1CCCC(C2CC2)N1 + O=CO: exchange of groups with methane, 7.6, 5.5
O=C(O)C1CCCC(C2CC2)N1 = C1CCC(C2CC2)NC1 + O=C=O: loss of carbon dioxide, -5.0, -15.9